## Computed conformers (isolated molecules, atoms numbered as in the SMILES, hydrogens last, machine-learned potential, ±0.1 kcal/mol)

### N#Cc1ccc(CC(=O)S)cc1

conformer	shape	relative energy (kcal/mol)
1	C5-C6-C7-C8 -109°; C6-C7-C8-O9 -82°; C7-C8-S10-H17 -175°	0.00
2	C5-C6-C7-C8 -89°; C6-C7-C8-O9 0°; C7-C8-S10-H17 -180°	0.68
3	C5-C6-C7-C8 -61°; C6-C7-C8-O9 121°; C7-C8-S10-H17 5°	1.04
4	C5-C6-C7-C8 -88°; C6-C7-C8-O9 0°; C7-C8-S10-H17 0°	1.61

### N#Cc1ccc(CC(N)=O)cc1

conformer	shape	relative energy (kcal/mol)
1	C5-C6-C7-C8 -124°; C6-C7-C8-N9 97°; C7-C8-N9-H17 -171°	0.00
2	C5-C6-C7-C8 -58°; C6-C7-C8-N9 -100°; C7-C8-N9-H17 174°	0.00